Computed conformers (gas phase, atoms numbered as in the SMILES, hydrogens last, ±0.4 kJ/mol):

CC(C)(C)/C=C/C=N\C1CC1:

conformer,shape,energy above the lowest (kJ/mol)
1,C1-C2-C5-C6 1°; C5-C6-C7-N8 -180°; C7-N8-C9-C10 -147°,0.0
2,C1-C2-C5-C6 122°; C5-C6-C7-N8 45°; C7-N8-C9-C10 159°,14.0
3,C1-C2-C5-C6 -121°; C5-C6-C7-N8 -180°; C7-N8-C9-C10 -38°,22.2

CC(C)(C)/C=C\C=N/C1CC1:

conformer,shape,energy above the lowest (kJ/mol)
1,C1-C2-C5-C6 178°; C5-C6-C7-N8 -176°; C7-N8-C9-C10 147°,0.0
2,C1-C2-C5-C6 130°; C5-C6-C7-N8 76°; C7-N8-C9-C10 -142°,4.4

CC(C)(C)/C=C\C=N\C1CC1:

conformer,shape,energy above the lowest (kJ/mol)
1,C1-C2-C5-C6 -180°; C5-C6-C7-N8 180°; C7-N8-C9-C10 147°,0.0
2,C1-C2-C5-C6 2°; C5-C6-C7-N8 179°; C7-N8-C9-C10 145°,1.1
3,C1-C2-C5-C6 62°; C5-C6-C7-N8 180°; C7-N8-C9-C10 -36°,13.6
4,C1-C2-C5-C6 2°; C5-C6-C7-N8 179°; C7-N8-C9-C10 -39°,14.9